## Conformers, calculated (isolated molecules, atoms numbered as in the SMILES, hydrogens last, from a machine-learned potential, ±0.1 kcal/mol)

### CC(=O)CC[C@H](C=O)[C@H]1CO1

{"conformer": "1", "shape": "C1-C2-C4-C5 -159°; C2-C4-C5-C6 61°; C4-C5-C6-C7 -180°; C5-C6-C7-O8 -124°; C5-C6-C9-C10 -147°", "relative_energy_kcal_per_mol": 0.00}
{"conformer": "2", "shape": "C1-C2-C4-C5 176°; C2-C4-C5-C6 -69°; C4-C5-C6-C7 -69°; C5-C6-C7-O8 -10°; C5-C6-C9-C10 84°", "relative_energy_kcal_per_mol": 1.60}
{"conformer": "3", "shape": "C1-C2-C4-C5 -162°; C2-C4-C5-C6 81°; C4-C5-C6-C7 -57°; C5-C6-C7-O8 102°; C5-C6-C9-C10 -141°", "relative_energy_kcal_per_mol": 1.82}
{"conformer": "4", "shape": "C1-C2-C4-C5 177°; C2-C4-C5-C6 178°; C4-C5-C6-C7 -173°; C5-C6-C7-O8 -123°; C5-C6-C9-C10 -150°", "relative_energy_kcal_per_mol": 1.93}

### CC(=O)CC[C@H](C=O)[C@@H]1CO1

{"conformer": "1", "shape": "C1-C2-C4-C5 179°; C2-C4-C5-C6 -69°; C4-C5-C6-C7 -73°; C5-C6-C7-O8 1°; C5-C6-C9-C10 -95°", "relative_energy_kcal_per_mol": 0.00}
{"conformer": "2", "shape": "C1-C2-C4-C5 -176°; C2-C4-C5-C6 63°; C4-C5-C6-C7 176°; C5-C6-C7-O8 2°; C5-C6-C9-C10 -100°", "relative_energy_kcal_per_mol": 1.20}
{"conformer": "3", "shape": "C1-C2-C4-C5 -161°; C2-C4-C5-C6 83°; C4-C5-C6-C7 72°; C5-C6-C7-O8 4°; C5-C6-C9-C10 152°", "relative_energy_kcal_per_mol": 1.22}
{"conformer": "4", "shape": "C1-C2-C4-C5 -174°; C2-C4-C5-C6 -176°; C4-C5-C6-C7 -67°; C5-C6-C7-O8 -3°; C5-C6-C9-C10 -96°", "relative_energy_kcal_per_mol": 1.29}
{"conformer": "5", "shape": "C1-C2-C4-C5 -175°; C2-C4-C5-C6 70°; C4-C5-C6-C7 -156°; C5-C6-C7-O8 -125°; C5-C6-C9-C10 45°", "relative_energy_kcal_per_mol": 1.39}

### C=C[C@H](Br)O/C=C\O

{"conformer": "1", "shape": "C1-C2-C3-Br4 -111°; C2-C3-O5-C6 -170°; C3-O5-C6-C7 138°; C6-C7-O8-H15 1°", "relative_energy_kcal_per_mol": 0.00}
{"conformer": "2", "shape": "C1-C2-C3-Br4 -112°; C2-C3-O5-C6 56°; C3-O5-C6-C7 -134°; C6-C7-O8-H15 -1°", "relative_energy_kcal_per_mol": 1.01}
{"conformer": "3", "shape": "C1-C2-C3-Br4 -8°; C2-C3-O5-C6 -164°; C3-O5-C6-C7 167°; C6-C7-O8-H15 1°", "relative_energy_kcal_per_mol": 1.74}